Bond lengths and angles, calculated (gas phase, atoms numbered as in the SMILES, hydrogens last)

**CC(=O)[C@@H]1CN(/C=N/O)c2[nH]nnc2[C@@H]1NN**

| bond | length (Å) |
| --- | --- |
| C1-C2 | 1.502 |
| C2=O3 | 1.211 |
| C2-C4 | 1.522 |
| C4-C5 | 1.527 |
| C5-N6 | 1.466 |
| N6-C7 | 1.369 |
| C7=N8 | 1.281 |
| N8-O9 | 1.411 |
| N6-C10 | 1.377 |
| C10:N11 | 1.344 |
| N11:N12 | 1.353 |
| N12:N13 | 1.303 |
| N13:C14 | 1.361 |
| C14-C15 | 1.492 |
| C15-N16 | 1.464 |
| N16-N17 | 1.434 |
| C15-C4 | 1.542 |
| C14:C10 | 1.373 |

| angle | value (degrees) |
| --- | --- |
| C1-C2-O3 | 122.5 |
| C1-C2-C4 | 116.9 |
| O3-C2-C4 | 120.6 |
| C2-C4-C5 | 110.2 |
| C2-C4-C15 | 111.1 |
| C5-C4-C15 | 113.1 |
| C4-C5-N6 | 110.4 |
| C5-N6-C7 | 120.2 |
| C5-N6-C10 | 113.5 |
| C7-N6-C10 | 122.9 |
| N6-C7-N8 | 121.8 |
| C7-N8-O9 | 109.0 |
| N6-C10-N11 | 129.3 |
| N6-C10-C14 | 125.7 |

**CC(=O)[C@@H]1CN(/C=N/O)c2[nH]nnc2[C@H]1NN**

| bond | length (Å) |
| --- | --- |
| C1-C2 | 1.506 |
| C2=O3 | 1.212 |
| C2-C4 | 1.524 |
| C4-C5 | 1.527 |
| C5-N6 | 1.465 |
| N6-C7 | 1.366 |
| C7=N8 | 1.281 |
| N8-O9 | 1.413 |
| N6-C10 | 1.368 |
| C10:N11 | 1.343 |
| N11:N12 | 1.357 |
| N12:N13 | 1.302 |
| N13:C14 | 1.359 |
| C14-C15 | 1.483 |
| C15-N16 | 1.465 |
| N16-N17 | 1.430 |
| C15-C4 | 1.541 |
| C14:C10 | 1.373 |

| angle | value (degrees) |
| --- | --- |
| C1-C2-O3 | 121.4 |
| C1-C2-C4 | 118.0 |
| O3-C2-C4 | 120.5 |
| C2-C4-C5 | 110.7 |
| C2-C4-C15 | 113.8 |
| C5-C4-C15 | 111.5 |
| C4-C5-N6 | 111.2 |
| C5-N6-C7 | 122.0 |
| C5-N6-C10 | 114.4 |
| C7-N6-C10 | 123.6 |
| N6-C7-N8 | 121.5 |
| C7-N8-O9 | 108.9 |
| N6-C10-N11 | 129.6 |
| N6-C10-C14 | 125.5 |

**CC(=O)[C@@H]1CN(/C=N\O)c2[nH]nnc2[C@@H]1NN**

| bond | length (Å) |
| --- | --- |
| C1-C2 | 1.504 |
| C2=O3 | 1.212 |
| C2-C4 | 1.522 |
| C4-C5 | 1.525 |
| C5-N6 | 1.474 |
| N6-C7 | 1.377 |
| C7=N8 | 1.281 |
| N8-O9 | 1.415 |
| N6-C10 | 1.381 |
| C10:N11 | 1.343 |
| N11:N12 | 1.354 |
| N12:N13 | 1.300 |
| N13:C14 | 1.358 |
| C14-C15 | 1.484 |
| C15-N16 | 1.460 |
| N16-N17 | 1.428 |
| C15-C4 | 1.543 |
| C14:C10 | 1.376 |

| angle | value (degrees) |
| --- | --- |
| C1-C2-O3 | 122.0 |
| C1-C2-C4 | 116.9 |
| O3-C2-C4 | 120.9 |
| C2-C4-C5 | 109.7 |
| C2-C4-C15 | 113.2 |
| C5-C4-C15 | 110.3 |
| C4-C5-N6 | 112.4 |
| C5-N6-C7 | 117.2 |
| C5-N6-C10 | 113.2 |
| C7-N6-C10 | 129.5 |
| N6-C7-N8 | 133.7 |
| C7-N8-O9 | 113.6 |
| N6-C10-N11 | 131.0 |
| N6-C10-C14 | 124.6 |

**C#CCC(=O)c1cccc(SC)c1**

| bond | length (Å) |
| --- | --- |
| C1#C2 | 1.205 |
| C2-C3 | 1.460 |
| C3-C4 | 1.528 |
| C4=O5 | 1.212 |
| C4-C6 | 1.491 |
| C6:C7 | 1.392 |
| C7:C8 | 1.393 |
| C8:C9 | 1.384 |
| C9:C10 | 1.403 |
| C10-S11 | 1.757 |
| S11-C12 | 1.795 |
| C10:C13 | 1.388 |
| C13:C6 | 1.399 |

| angle | value (degrees) |
| --- | --- |
| C1-C2-C3 | 178.7 |
| C2-C3-C4 | 112.2 |
| C3-C4-O5 | 119.6 |
| C3-C4-C6 | 118.9 |
| O5-C4-C6 | 121.5 |
| C4-C6-C7 | 122.4 |
| C4-C6-C13 | 117.3 |
| C7-C6-C13 | 120.3 |
| C6-C7-C8 | 119.3 |
| C7-C8-C9 | 120.5 |
| C8-C9-C10 | 120.5 |
| C9-C10-S11 | 116.6 |
| C9-C10-C13 | 119.1 |
| S11-C10-C13 | 124.3 |

**O=C(Nc1ccc(O)nc1)Nc1ccon1**

| bond | length (Å) |
| --- | --- |
| O1=C2 | 1.216 |
| C2-N3 | 1.354 |
| N3-C4 | 1.406 |
| C4:C5 | 1.399 |
| C5:C6 | 1.382 |
| C6:C7 | 1.394 |
| C7-O8 | 1.352 |
| C7:N9 | 1.321 |
| N9:C10 | 1.336 |
| C2-N11 | 1.401 |
| N11-C12 | 1.373 |
| C12:C13 | 1.426 |
| C13:C14 | 1.350 |
| C14:O15 | 1.338 |
| O15:N16 | 1.393 |
| C10:C4 | 1.389 |
| N16:C12 | 1.313 |

| angle | value (degrees) |
| --- | --- |
| O1-C2-N3 | 126.4 |
| O1-C2-N11 | 118.5 |
| N3-C2-N11 | 115.0 |
| C2-N3-C4 | 126.2 |
| N3-C4-C5 | 124.9 |
| N3-C4-C10 | 117.1 |
| C5-C4-C10 | 118.0 |
| C4-C5-C6 | 118.5 |
| C5-C6-C7 | 118.6 |
| C6-C7-O8 | 118.8 |
| C6-C7-N9 | 123.7 |
| O8-C7-N9 | 117.6 |
| C7-N9-C10 | 117.5 |
| N9-C10-C4 | 123.7 |

**C#CCc1ncccc1S**

| bond | length (Å) |
| --- | --- |
| C1#C2 | 1.206 |
| C2-C3 | 1.464 |
| C3-C4 | 1.509 |
| C4:N5 | 1.334 |
| N5:C6 | 1.335 |
| C6:C7 | 1.387 |
| C7:C8 | 1.387 |
| C8:C9 | 1.391 |
| C9-S10 | 1.767 |
| C9:C4 | 1.404 |

| angle | value (degrees) |
| --- | --- |
| C1-C2-C3 | 178.4 |
| C2-C3-C4 | 112.3 |
| C3-C4-N5 | 115.9 |
| C3-C4-C9 | 121.7 |
| N5-C4-C9 | 122.4 |
| C4-N5-C6 | 118.5 |
| N5-C6-C7 | 123.3 |
| C6-C7-C8 | 118.4 |
| C7-C8-C9 | 119.1 |
| C8-C9-S10 | 118.4 |
| C8-C9-C4 | 118.3 |
| S10-C9-C4 | 123.2 |